Computed bond dissociation enthalpy by substituent (gas phase, 298.15 K, ±0.6 kcal/mol)

| substituent | molecule | product | bond dissociation enthalpy (kcal/mol) |
| --- | --- | --- | --- |
| dimethylamino | CN(C)COC(=O)C(O)O | CN(C)CO[C]=O + O[CH]O | 88.3 |
| methoxy | COCOC(=O)C(O)O | COCO[C]=O + O[CH]O | 89.1 |
| amino | NCOC(=O)C(O)O | NCO[C]=O + O[CH]O | 89.5 |
| chloro | O=C(OCCl)C(O)O | O=[C]OCCl + O[CH]O | 89.9 |
| methyl | CCOC(=O)C(O)O | CCO[C]=O + O[CH]O | 89.9 |
| vinyl | C=CCOC(=O)C(O)O | C=CCO[C]=O + O[CH]O | 89.9 |
| fluoro | O=C(OCF)C(O)O | O=[C]OCF + O[CH]O | 89.9 |
| ethyl | CCCOC(=O)C(O)O | CCCO[C]=O + O[CH]O | 89.9 |
| phenyl | O=C(OCc1ccccc1)C(O)O | O=[C]OCc1ccccc1 + O[CH]O | 90.1 |
| hydroxy | O=C(OCO)C(O)O | O=[C]OCO + O[CH]O | 90.2 |
| cyclopropyl | O=C(OCC1CC1)C(O)O | O=[C]OCC1CC1 + O[CH]O | 90.2 |
| methylthio | CSCOC(=O)C(O)O | CSCO[C]=O + O[CH]O | 90.3 |
| ethynyl | C#CCOC(=O)C(O)O | C#CCO[C]=O + O[CH]O | 90.3 |
| acetoxy | CC(=O)OCOC(=O)C(O)O | CC(=O)OCO[C]=O + O[CH]O | 90.4 |
| tert-butyl | CC(C)(C)COC(=O)C(O)O | CC(C)(C)CO[C]=O + O[CH]O | 90.6 |
| isopropyl | CC(C)COC(=O)C(O)O | CC(C)CO[C]=O + O[CH]O | 90.7 |
| H | COC(=O)C(O)O | CO[C]=O + O[CH]O | 90.7 |
| hydroxymethyl | O=C(OCCO)C(O)O | O=[C]OCCO + O[CH]O | 90.8 |
| aminomethyl | NCCOC(=O)C(O)O | NCCO[C]=O + O[CH]O | 90.8 |
| bromo | O=C(OCBr)C(O)O | O=[C]OCBr + O[CH]O | 90.8 |
| acetamido | CC(=O)NCOC(=O)C(O)O | CC(=O)NCO[C]=O + O[CH]O | 90.9 |
| benzyl | O=C(OCCc1ccccc1)C(O)O | O=[C]OCCc1ccccc1 + O[CH]O | 90.9 |
| mercapto | O=C(OCS)C(O)O | O=[C]OCS + O[CH]O | 90.9 |
| trifluoromethyl | O=C(OCC(F)(F)F)C(O)O | O=[C]OCC(F)(F)F + O[CH]O | 91.3 |
| cyano | N#CCOC(=O)C(O)O | N#CCO[C]=O + O[CH]O | 91.6 |
| formyl | O=CCOC(=O)C(O)O | O=[C]OCC=O + O[CH]O | 91.6 |
| methoxycarbonyl | COC(=O)COC(=O)C(O)O | COC(=O)CO[C]=O + O[CH]O | 91.6 |
| carboxy | O=C(O)COC(=O)C(O)O | O=[C]OCC(=O)O + O[CH]O | 91.7 |
| methylsulfonyl | CS(=O)(=O)COC(=O)C(O)O | CS(=O)(=O)CO[C]=O + O[CH]O | 91.8 |
| acetyl | CC(=O)COC(=O)C(O)O | CC(=O)CO[C]=O + O[CH]O | 91.8 |
| nitro | O=C(OC[N+](=O)[O-])C(O)O | O=[C]OC[N+](=O)[O-] + O[CH]O | 91.9 |
| carbamoyl | NC(=O)COC(=O)C(O)O | NC(=O)CO[C]=O + O[CH]O | 92.4 |

| substituent | molecule | product | bond dissociation enthalpy (kcal/mol) |
| --- | --- | --- | --- |
| tert-butyl | CC(C)(C)CCc1cccc(C=O)c1 | CC(C)(C)C[CH]c1cccc(C=O)c1 + [H] | 87.1 |
| bromo | O=Cc1cccc(CCBr)c1 | O=Cc1cccc([CH]CBr)c1 + [H] | 87.2 |
| H | CCc1cccc(C=O)c1 | C[CH]c1cccc(C=O)c1 + [H] | 87.7 |
| methylthio | CSCCc1cccc(C=O)c1 | CSC[CH]c1cccc(C=O)c1 + [H] | 87.7 |
| dimethylamino | CN(C)CCc1cccc(C=O)c1 | CN(C)C[CH]c1cccc(C=O)c1 + [H] | 87.7 |
| isopropyl | CC(C)CCc1cccc(C=O)c1 | CC(C)C[CH]c1cccc(C=O)c1 + [H] | 87.8 |
| methyl | CCCc1cccc(C=O)c1 | CC[CH]c1cccc(C=O)c1 + [H] | 88.0 |
| mercapto | O=Cc1cccc(CCS)c1 | O=Cc1cccc([CH]CS)c1 + [H] | 88.2 |
| ethyl | CCCCc1cccc(C=O)c1 | CCC[CH]c1cccc(C=O)c1 + [H] | 88.2 |
| vinyl | C=CCCc1cccc(C=O)c1 | C=CC[CH]c1cccc(C=O)c1 + [H] | 88.4 |
| chloro | O=Cc1cccc(CCCl)c1 | O=Cc1cccc([CH]CCl)c1 + [H] | 88.5 |
| benzyl | O=Cc1cccc(CCCc2ccccc2)c1 | O=Cc1cccc([CH]CCc2ccccc2)c1 + [H] | 88.7 |
| aminomethyl | NCCCc1cccc(C=O)c1 | NCC[CH]c1cccc(C=O)c1 + [H] | 88.8 |
| cyclopropyl | O=Cc1cccc(CCC2CC2)c1 | O=Cc1cccc([CH]CC2CC2)c1 + [H] | 88.9 |
| carboxy | O=Cc1cccc(CCC(=O)O)c1 | O=Cc1cccc([CH]CC(=O)O)c1 + [H] | 88.9 |
| acetyl | CC(=O)CCc1cccc(C=O)c1 | CC(=O)C[CH]c1cccc(C=O)c1 + [H] | 88.9 |
| formyl | O=CCCc1cccc(C=O)c1 | O=CC[CH]c1cccc(C=O)c1 + [H] | 89.0 |
| hydroxymethyl | O=Cc1cccc(CCCO)c1 | O=Cc1cccc([CH]CCO)c1 + [H] | 89.1 |
| methylsulfonyl | CS(=O)(=O)CCc1cccc(C=O)c1 | CS(=O)(=O)C[CH]c1cccc(C=O)c1 + [H] | 89.3 |
| trifluoromethyl | O=Cc1cccc(CCC(F)(F)F)c1 | O=Cc1cccc([CH]CC(F)(F)F)c1 + [H] | 89.3 |
| acetamido | CC(=O)NCCc1cccc(C=O)c1 | CC(=O)NC[CH]c1cccc(C=O)c1 + [H] | 89.4 |
| acetoxy | CC(=O)OCCc1cccc(C=O)c1 | CC(=O)OC[CH]c1cccc(C=O)c1 + [H] | 89.4 |
| amino | NCCc1cccc(C=O)c1 | NC[CH]c1cccc(C=O)c1 + [H] | 89.6 |
| ethynyl | C#CCCc1cccc(C=O)c1 | C#CC[CH]c1cccc(C=O)c1 + [H] | 89.6 |
| carbamoyl | NC(=O)CCc1cccc(C=O)c1 | NC(=O)C[CH]c1cccc(C=O)c1 + [H] | 89.6 |
| phenyl | O=Cc1cccc(CCc2ccccc2)c1 | O=Cc1cccc([CH]Cc2ccccc2)c1 + [H] | 89.6 |
| methoxycarbonyl | COC(=O)CCc1cccc(C=O)c1 | COC(=O)C[CH]c1cccc(C=O)c1 + [H] | 89.7 |
| hydroxy | O=Cc1cccc(CCO)c1 | O=Cc1cccc([CH]CO)c1 + [H] | 89.8 |
| methoxy | COCCc1cccc(C=O)c1 | COC[CH]c1cccc(C=O)c1 + [H] | 89.9 |
| cyano | N#CCCc1cccc(C=O)c1 | N#CC[CH]c1cccc(C=O)c1 + [H] | 89.9 |
| fluoro | O=Cc1cccc(CCF)c1 | O=Cc1cccc([CH]CF)c1 + [H] | 90.0 |
| nitro | O=Cc1cccc(CC[N+](=O)[O-])c1 | O=Cc1cccc([CH]C[N+](=O)[O-])c1 + [H] | 90.4 |

| substituent | molecule | product | bond dissociation enthalpy (kcal/mol) |
| --- | --- | --- | --- |
| vinyl | C=CN1CCC(C(C)(C)C)C1 | C=CN1[CH]C(C(C)(C)C)CC1 + [H] | 88.4 |
| phenyl | CC(C)(C)C1CCN(c2ccccc2)C1 | CC(C)(C)C1[CH]N(c2ccccc2)CC1 + [H] | 88.7 |
| tert-butyl | CC(C)(C)C1CCN(C(C)(C)C)C1 | CC(C)(C)C1[CH]N(C(C)(C)C)CC1 + [H] | 88.8 |
| dimethylamino | CN(C)N1CCC(C(C)(C)C)C1 | CN(C)N1[CH]C(C(C)(C)C)CC1 + [H] | 90.0 |
| hydroxymethyl | CC(C)(C)C1CCN(CO)C1 | CC(C)(C)C1[CH]N(CO)CC1 + [H] | 90.1 |
| acetyl | CC(=O)N1CCC(C(C)(C)C)C1 | CC(=O)N1[CH]C(C(C)(C)C)CC1 + [H] | 90.1 |
| methyl | CN1CCC(C(C)(C)C)C1 | CN1[CH]C(C(C)(C)C)CC1 + [H] | 90.2 |
| aminomethyl | CC(C)(C)C1CCN(CN)C1 | CC(C)(C)C1[CH]N(CN)CC1 + [H] | 90.3 |
| ethyl | CCN1CCC(C(C)(C)C)C1 | CCN1[CH]C(C(C)(C)C)CC1 + [H] | 90.3 |
| cyclopropyl | CC(C)(C)C1CCN(C2CC2)C1 | CC(C)(C)C1[CH]N(C2CC2)CC1 + [H] | 90.5 |
| isopropyl | CC(C)N1CCC(C(C)(C)C)C1 | CC(C)N1[CH]C(C(C)(C)C)CC1 + [H] | 90.5 |
| ethynyl | C#CN1CCC(C(C)(C)C)C1 | C#CN1[CH]C(C(C)(C)C)CC1 + [H] | 90.7 |
| amino | CC(C)(C)C1CCN(N)C1 | CC(C)(C)C1[CH]N(N)CC1 + [H] | 90.8 |
| benzyl | CC(C)(C)C1CCN(Cc2ccccc2)C1 | CC(C)(C)C1[CH]N(Cc2ccccc2)CC1 + [H] | 90.8 |
| H | CC(C)(C)C1CCNC1 | CC(C)(C)C1[CH]NCC1 + [H] | 90.8 |
| formyl | CC(C)(C)C1CCN(C=O)C1 | CC(C)(C)C1[CH]N(C=O)CC1 + [H] | 90.9 |
| methylthio | CSN1CCC(C(C)(C)C)C1 | CSN1[CH]C(C(C)(C)C)CC1 + [H] | 91.0 |
| carbamoyl | CC(C)(C)C1CCN(C(N)=O)C1 | CC(C)(C)C1[CH]N(C(N)=O)CC1 + [H] | 91.3 |
| mercapto | CC(C)(C)C1CCN(S)C1 | CC(C)(C)C1[CH]N(S)CC1 + [H] | 91.3 |
| nitro | CC(C)(C)C1CCN([N+](=O)[O-])C1 | CC(C)(C)C1[CH]N([N+](=O)[O-])CC1 + [H] | 91.4 |
| methoxycarbonyl | COC(=O)N1CCC(C(C)(C)C)C1 | COC(=O)N1[CH]C(C(C)(C)C)CC1 + [H] | 91.5 |
| carboxy | CC(C)(C)C1CCN(C(=O)O)C1 | CC(C)(C)C1[CH]N(C(=O)O)CC1 + [H] | 91.8 |
| methylsulfonyl | CC(C)(C)C1CCN(S(C)(=O)=O)C1 | CC(C)(C)C1[CH]N(S(C)(=O)=O)CC1 + [H] | 92.0 |
| acetamido | CC(=O)NN1CCC(C(C)(C)C)C1 | CC(=O)NN1[CH]C(C(C)(C)C)CC1 + [H] | 92.1 |
| cyano | CC(C)(C)C1CCN(C#N)C1 | CC(C)(C)C1[CH]N(C#N)CC1 + [H] | 92.4 |
| methoxy | CON1CCC(C(C)(C)C)C1 | CON1[CH]C(C(C)(C)C)CC1 + [H] | 92.4 |
| hydroxy | CC(C)(C)C1CCN(O)C1 | CC(C)(C)C1[CH]N(O)CC1 + [H] | 92.5 |
| trifluoromethyl | CC(C)(C)C1CCN(C(F)(F)F)C1 | CC(C)(C)C1[CH]N(C(F)(F)F)CC1 + [H] | 92.8 |
| acetoxy | CC(=O)ON1CCC(C(C)(C)C)C1 | CC(=O)ON1[CH]C(C(C)(C)C)CC1 + [H] | 92.8 |